Calculated conformers of C#CC/C=C\C=N/c1ccc(N)cc1 (gas phase, atoms numbered as in the SMILES, hydrogens last, from a machine-learned potential, ±0.4 kJ/mol)

conformer	shape	ΔE (kJ/mol)
1	C2-C3-C4-C5 127°; C4-C5-C6-N7 -174°; C6-N7-C8-C9 -129°; C10-C11-N12-H23 -27°	0.00
2	C2-C3-C4-C5 124°; C4-C5-C6-N7 -171°; C6-N7-C8-C9 54°; C10-C11-N12-H23 155°	0.01
3	C2-C3-C4-C5 -124°; C4-C5-C6-N7 171°; C6-N7-C8-C9 132°; C10-C11-N12-H23 -157°	0.58
4	C2-C3-C4-C5 -127°; C4-C5-C6-N7 -179°; C6-N7-C8-C9 -89°; C10-C11-N12-H23 -156°	2.24
5	C2-C3-C4-C5 -143°; C4-C5-C6-N7 -52°; C6-N7-C8-C9 -48°; C10-C11-N12-H23 157°	6.84